Calculated geometry (gas phase, Å, at the energy minimum)

CC(=O)N1CO[C@@H](C[C@@]23C[C@@H](Cl)C[C@H]2CCN3)[C@@](O)(F)[C@@H]1S, C14H22ClFN2O3S:

44
CC(=O)N1CO[C@@H](C[C@@]23C[C@@H](Cl)C[C@H]2CCN3)[C@@](O)(F)[C@@H]1S C14H22ClFN2O3S
H 0.037 -0.324 -1.676
Cl -0.022 -4.426 -0.560
H 3.400 3.959 -2.079
H -1.893 1.210 1.756
N 2.675 1.802 -0.607
C -1.778 -2.296 -0.909
H -2.327 -4.343 -0.368
H -3.322 -0.199 -0.308
N -2.414 0.025 0.083
C -1.603 -3.278 1.400
C 0.472 -0.058 -0.712
H -1.584 1.305 -0.743
C -1.640 -1.226 0.167
C -1.559 -3.621 -0.114
C 1.457 2.201 -1.256
C -2.367 -0.838 2.409
H 1.270 3.262 -1.114
C 3.780 2.593 -0.455
H 3.726 0.058 -0.199
H 2.437 0.431 0.969
H -3.326 -2.116 1.030
F 0.402 1.803 0.784
C 2.718 0.440 -0.087
O 4.765 2.176 0.131
H 4.693 4.428 -0.946
H 2.034 0.752 -3.017
C -0.158 -0.896 0.401
C -2.294 -1.929 1.357
H -2.138 -4.041 1.961
C 3.708 3.982 -1.035
H 2.993 4.589 -0.479
H -3.606 0.829 1.638
S 1.469 1.963 -3.075
H -1.437 -0.747 2.969
C -2.604 0.423 1.518
H -1.076 -2.212 -1.735
O 1.861 -0.373 -0.847
H -0.013 -0.401 1.360
O -0.883 1.934 -1.057
H 0.411 -1.825 0.421
H -2.789 -2.291 -1.321
H -0.595 -3.206 1.804
C 0.294 1.466 -0.586
H -3.174 -0.986 3.123

Rotational constants (GHz): 0.419, 0.150, 0.136

CC(=O)N1CO[C@@H](C[C@@]23C[C@@H](Cl)C[C@H]2CCN3)[C@@](O)(F)[C@H]1S, C14H22ClFN2O3S:

44
CC(=O)N1CO[C@@H](C[C@@]23C[C@@H](Cl)C[C@H]2CCN3)[C@@](O)(F)[C@H]1S C14H22ClFN2O3S
H -1.059 2.733 2.479
H 1.178 -1.527 4.315
C 0.200 0.769 2.901
H -0.548 -0.884 0.600
O -1.944 -1.789 4.222
H 0.488 -0.447 5.532
H 3.415 0.458 -2.155
O -1.692 0.747 1.112
C -1.416 -1.068 -3.293
C 0.676 0.647 1.435
C -0.439 0.659 -0.910
H -0.878 0.336 -4.893
H -1.471 0.722 -1.250
H 1.045 0.480 3.517
C 0.296 -1.330 4.923
C 0.332 -0.318 -1.811
H 2.179 1.526 -3.892
N -0.867 -0.180 3.085
O 1.713 -0.242 1.412
N 1.709 -0.467 -1.309
H -1.125 -1.900 -1.276
H 1.084 -0.587 -3.746
F 1.129 1.886 0.994
H 2.516 1.470 -1.032
C 2.416 0.747 -1.838
H 0.103 -2.176 5.574
C -0.930 -1.130 4.068
C 1.570 1.332 -3.013
H 2.111 -1.286 -1.752
H -0.017 1.660 -0.958
C 0.556 0.223 -3.223
H -1.420 -1.811 -4.084
H -2.796 0.640 2.792
H -2.479 -0.941 2.030
S -0.212 2.447 3.474
H 1.097 2.268 -2.721
Cl -3.137 -0.912 -2.817
C -0.506 0.209 0.543
H -1.415 1.114 -3.406
C -2.055 0.035 2.271
H 0.107 -2.372 -2.446
H 1.851 -0.476 0.460
C -0.522 -1.546 -2.108
C -0.842 0.280 -3.807

Rotational constants (GHz): 0.384, 0.162, 0.137

CC(=O)N1CO[C@@H](F)[C@H](C[C@@H]2NCC[C@@H]2C#N)C1, C12H18FN3O2:

36
CC(=O)N1CO[C@@H](F)[C@H](C[C@@H]2NCC[C@@H]2C#N)C1 C12H18FN3O2
N 0.626 -3.001 -1.401
H 1.572 4.179 -1.093
O 0.045 4.925 1.528
H 0.141 1.995 -1.124
C 0.654 -0.643 -0.712
H -0.938 1.825 2.320
C -2.043 -1.553 -1.168
H 1.844 -0.331 1.614
H 0.658 5.668 -0.770
O 1.052 1.306 2.415
C 0.235 -2.059 -0.363
H -0.843 0.386 0.445
C -0.116 -4.229 -1.098
C 0.614 4.585 -0.769
H -1.494 -4.312 0.607
C 0.242 0.408 0.312
N 0.194 2.780 0.823
H 0.189 3.093 2.865
N -2.589 -0.956 -1.995
C 0.270 4.135 0.629
C 0.624 1.802 -0.167
H 0.316 -2.636 -2.296
H 0.715 -2.375 0.568
H 1.708 1.849 -0.320
F 0.042 -0.721 2.378
C -1.420 -3.820 -0.360
H -2.312 -4.066 -0.930
H -1.619 -1.975 0.827
H 0.496 -4.855 -0.450
H -0.145 4.253 -1.477
H 1.739 -0.629 -0.836
H -0.308 -4.784 -2.013
C 0.045 2.274 2.170
H 0.216 -0.377 -1.678
C 0.872 0.156 1.679
C -1.286 -2.295 -0.158

Rotational constants (GHz): 0.848, 0.221, 0.200

CC(=O)N1COCC[C@@H]1C(=O)OCS(=O)(=O)c1nccnn1, C11H14N4O6S:

36
CC(=O)N1COCC[C@@H]1C(=O)OCS(=O)(=O)c1nccnn1 C11H14N4O6S
C -2.732 1.620 1.696
N -0.167 2.436 1.760
S -0.076 2.824 -0.856
H 2.625 -2.000 -2.127
C -0.850 -1.519 0.802
H -2.429 1.391 3.832
N -0.748 2.109 2.921
H -2.709 -2.469 0.517
H -0.224 1.761 -2.936
C 3.151 -1.144 -0.217
C 0.828 -1.586 -1.022
N 0.435 -1.380 0.359
H 2.346 -3.057 -0.730
H 3.170 -0.119 -0.603
O -0.506 0.332 -1.440
O 1.317 2.557 -0.699
O 2.648 -1.145 1.111
H 0.195 -2.355 -1.463
N -2.181 1.978 0.551
O -1.222 -1.027 1.858
C 2.286 -2.032 -1.094
H 1.022 -0.564 2.169
H -1.379 -3.300 -0.312
C 0.602 -0.330 -1.872
C -0.904 2.350 0.671
H -1.816 1.758 -2.074
C 1.371 -0.578 1.144
C -1.797 -2.328 -0.053
O 1.259 0.004 -2.813
C -2.001 1.685 2.886
O -0.558 4.105 -1.263
H -2.032 -1.795 -0.973
H 1.411 0.445 0.747
C -0.746 1.609 -1.992
H 4.170 -1.518 -0.166
H -3.758 1.281 1.680

Rotational constants (GHz): 0.377, 0.275, 0.219

CC(=O)N1S[C@@H](N)C[C@@H]1CCO, C7H14N2O2S:

26
CC(=O)N1S[C@@H](N)C[C@@H]1CCO C7H14N2O2S
H -2.480 -0.889 -0.857
H -2.451 -0.663 0.897
C -2.125 1.138 -0.213
H -0.484 -1.369 2.051
H -0.796 -2.647 0.871
H -3.062 1.510 0.197
N -2.014 1.515 -1.595
O 1.730 -2.728 -0.092
H -2.002 2.519 -1.706
H -0.133 -1.093 -0.956
S -0.787 1.744 0.901
C 1.281 -2.187 1.132
H 1.936 -1.974 -0.659
C -1.979 -0.371 -0.040
C -0.180 -1.768 1.078
C -0.480 -0.727 0.010
C 1.960 2.206 -0.302
O 1.993 -0.066 -1.038
H 1.404 -2.960 1.889
H -1.165 1.148 -2.007
H 2.925 2.222 -0.796
N 0.242 0.541 0.252
H 2.069 2.504 0.739
H 1.286 2.920 -0.773
C 1.409 0.810 -0.411
H 1.901 -1.335 1.428

Rotational constants (GHz): 1.134, 0.688, 0.540

CC(=O)N1SC[C@@H]2CCCC[C@H]21, C9H15NOS:

27
CC(=O)N1SC[C@@H]2CCCC[C@H]21 C9H15NOS
C 0.060 -0.598 2.142
H 0.491 -1.447 -2.368
N 0.225 1.391 0.570
H -0.865 -3.005 0.866
C -0.608 0.172 -1.490
C -1.080 -2.310 -1.175
H 0.653 -2.537 0.106
C -0.549 -1.225 -2.113
S -0.101 1.198 2.268
H 1.872 4.283 0.462
C 0.136 0.122 -0.168
H 2.010 3.192 1.857
C -0.533 -0.871 0.770
O 1.615 2.246 -0.986
C 1.108 2.344 0.118
H -1.596 -0.613 0.822
H 1.163 -0.208 -0.369
H -0.154 0.909 -2.149
H -0.950 -3.293 -1.630
C -0.405 -2.274 0.199
C 1.371 3.510 1.034
H 0.449 3.899 1.464
H 1.105 -0.903 2.205
H -2.156 -2.167 -1.036
H -1.109 -1.238 -3.048
H -1.645 0.468 -1.305
H -0.506 -1.045 2.956

Rotational constants (GHz): 1.358, 0.664, 0.479